Conformers of C=CC/C=C\O[C@H](O)C=C (calculated, isolated molecules, atoms numbered as in the SMILES, hydrogens last, ±0.4 kJ/mol)

conformer,shape,relative energy (kJ/mol)
1,C1-C2-C3-C4 -120°; C2-C3-C4-C5 -113°; C4-C5-O6-C7 -174°; C5-O6-C7-O8 -66°; O6-C7-O8-H19 -65°,0.0
2,C1-C2-C3-C4 8°; C2-C3-C4-C5 -106°; C4-C5-O6-C7 -171°; C5-O6-C7-O8 -65°; O6-C7-O8-H19 -68°,0.6
3,C1-C2-C3-C4 -122°; C2-C3-C4-C5 117°; C4-C5-O6-C7 -180°; C5-O6-C7-O8 -66°; O6-C7-O8-H19 -65°,1.9
4,C1-C2-C3-C4 -118°; C2-C3-C4-C5 -113°; C4-C5-O6-C7 -173°; C5-O6-C7-O8 -66°; O6-C7-O8-H19 -65°,3.7